# Computed reaction energies (gas phase, 298.15 K, ±0.6 kcal/mol)

reaction	reaction enthalpy (kcal/mol)	ΔG (kcal/mol)
Cc1coc(C)n1 + O=CO -> Cc1nc(C(=O)O)co1 + C	-6.9	-4.6
COC(=O)c1coc(C)n1 + O -> Cc1nc(C(=O)O)co1 + CO	4.1	3.3
O=C(O)c1coc(CCl)n1 + Cl -> Cc1nc(C(=O)O)co1 + ClCl	22.7	22.1
Cc1ncco1 + O=C=O -> Cc1nc(C(=O)O)co1	5.0	15.8